**Bond dissociation enthalpies (computed, isolated molecules, 298.15 K, from a machine-learned potential, ±0.5 kcal/mol)**

O=C(C=CCS)CCO

bond: radicals formed; bond dissociation enthalpy (kcal/mol)
- C-C: O=[C]CCO + [CH]=CCS; 97.9
- C-C: [CH]=CC(=O)CCO + [CH2]S; 95.7
- C-S: [CH2]C=CC(=O)CCO + [SH]; 57.3
- C-C: O=[C]C=CCS + [CH2]CO; 86.3
- C-C: [CH2]C(=O)C=CCS + [CH2]O; 83.8
- C-O: [CH2]CC(=O)C=CCS + [OH]; 96.4
- C-H: O=C([C]=CCS)CCO + [H]; 110.4
- C-H: O=C(C=[C]CS)CCO + [H]; 108.4
- C-H: O=C(C=C[CH]S)CCO + [H]; 79.5
- S-H: O=C(C=CC[S])CCO + [H]; 87.8
- C-H: O=C([CH]CO)C=CCS + [H]; 94.4
- C-H: O=C(C=CCS)C[CH]O + [H]; 96.1
- O-H: [O]CCC(=O)C=CCS + [H]; 108.1

O=C(C=CCS)CCl

- C-C: O=[C]CCl + [CH]=CCS; 96.4
- C-C: [CH]=CC(=O)CCl + [CH2]S; 95.9
- C-S: [CH2]C=CC(=O)CCl + [SH]; 56.7
- C-C: O=[C]C=CCS + [CH2]Cl; 79.1
- C-Cl: [CH2]C(=O)C=CCS + [Cl]; 76.0
- C-H: O=C([C]=CCS)CCl + [H]; 108.5
- C-H: O=C(C=[C]CS)CCl + [H]; 108.4
- C-H: O=C(C=C[CH]S)CCl + [H]; 78.1
- S-H: O=C(C=CC[S])CCl + [H]; 88.0
- C-H: O=C([CH]Cl)C=CCS + [H]; 89.3